## Calculated geometry (gas phase, Å, at the energy minimum)

24
C9H12O3
C -1.6179 0.4419 1.5930
H -1.6661 0.9324 2.5596
C -2.0001 1.3543 -1.4974
H 1.6015 0.3946 0.0675
C -0.7854 1.2686 0.6556
H -2.8796 0.7301 -1.3973
O 2.4709 -2.9295 0.1232
O -0.1747 2.2533 1.0011
H -2.9647 2.8647 -2.5967
C 0.3753 -1.2078 -0.6019
H -2.6190 0.3016 1.1862
C -2.0464 2.5115 -2.1519
C 1.4892 -0.6677 -0.1005
C -0.7651 0.8449 -0.8201
H -1.1686 3.1354 -2.2519
H 3.5859 -2.6472 1.9106
H 0.2960 -2.2720 -0.7677
O -0.7667 -0.5670 -0.9627
C 2.6511 -2.3836 1.4334
C 2.6491 -1.5207 0.2470
H -1.1710 -0.5468 1.6965
H 0.1286 1.2800 -1.2723
H 1.7650 -2.4000 2.0550
H 3.6128 -1.1710 -0.1084
SMILES: C=C[C@H](O/C=C/[C@H]1CO1)C(C)=O

24
C9H12O3
H -2.2370 3.1606 3.1837
H -1.2815 -1.0033 -0.6390
H 2.4862 -1.3337 -0.8345
O -0.4013 3.0218 2.1215
C -0.0232 1.1110 0.0997
H -2.3818 2.8775 1.3676
H -0.5741 1.3016 3.3305
H 0.7897 0.0593 -3.3198
C 2.0302 -1.5110 0.1387
C -0.1334 -1.5627 -2.3490
H 0.3419 2.1201 -0.0204
H -0.5177 -2.5717 -2.4294
C -0.8216 1.6777 2.3434
H -0.9760 -0.2861 1.3880
C -0.2419 -0.9682 -0.9769
C -1.8011 2.7678 2.2743
H 2.1200 -0.5889 0.7130
C 0.4058 -0.9467 -3.3973
O 0.0466 -2.7992 0.5060
H 0.4585 -1.4420 -4.3552
C 0.5779 -1.8511 -0.0251
O 0.2246 0.3635 -1.0069
C -0.6235 0.7237 1.2284
H 2.5325 -2.3201 0.6587
SMILES: C=C[C@H](O/C=C/[C@@H]1CO1)C(C)=O